Calculated positions (Å), relaxed molecules. Atoms in the order of the SMILES, hydrogens last

atom x y z
N1 -0.302 -0.543 -4.010
C2 -0.112 -0.455 -2.631
C3 -0.213 -1.589 -1.825
C4 -0.085 -1.485 -0.447
C5 0.140 -0.254 0.160
C6 0.302 -0.145 1.670
N7 -0.394 0.963 2.277
Si8 -2.088 1.201 2.171
C9 1.780 -0.002 1.976
O10 2.320 1.023 2.301
O11 2.438 -1.161 1.811
C12 0.238 0.879 -0.646
C13 0.112 0.783 -2.022
H14 -0.092 -1.445 -4.402
H15 0.131 0.197 -4.537
H16 -0.403 -2.554 -2.279
H17 -0.162 -2.376 0.164
H18 -0.026 -1.092 2.106
H19 0.226 1.719 2.523
H20 -2.435 2.241 3.156
H21 -2.752 -0.078 2.493
H22 -2.580 1.629 0.843
H23 3.372 -0.971 1.968
H24 0.403 1.845 -0.188
H25 0.181 1.673 -2.635

SMILES: Nc1ccc([C@H](N[SiH3])C(=O)O)cc1

atom x y z
C1 1.809 1.198 -1.552
Si2 -0.025 0.848 -1.495
C3 -0.370 -0.979 -1.622
C4 -0.864 1.738 -2.911
C5 -0.787 1.613 0.066
N6 -2.261 1.482 0.126
C7 -2.295 0.763 1.282
O8 -3.189 0.227 1.888
C9 -0.772 0.895 1.466
C10 0.030 -0.357 1.659
C11 1.423 -0.280 1.697
C12 2.202 -1.421 1.828
C13 1.574 -2.655 1.936
Cl14 2.537 -4.086 2.098
C15 0.191 -2.757 1.928
C16 -0.576 -1.605 1.790
H17 2.019 2.258 -1.401
H18 2.210 0.919 -2.527
H19 2.351 0.630 -0.797
H20 0.270 -1.562 -0.960
H21 -1.407 -1.207 -1.373
H22 -0.193 -1.313 -2.647
H23 -0.727 2.819 -2.845
H24 -0.452 1.410 -3.868
H25 -1.936 1.535 -2.934
H26 -0.476 2.660 0.149
H27 -2.988 1.691 -0.538
H28 -0.552 1.612 2.259
H29 1.908 0.686 1.621
H30 3.280 -1.361 1.851
H31 -0.278 -3.724 2.029
H32 -1.655 -1.677 1.793

SMILES: C[Si](C)(C)[C@H]1NC(=O)[C@H]1c1ccc(Cl)cc1

atom x y z
C1 1.398 -1.610 0.919
P2 0.961 0.137 0.541
C3 2.581 0.740 -0.079
C4 0.182 -0.165 -1.105
N5 -1.059 -0.354 -1.321
C6 -1.959 -0.388 -0.244
O7 -1.948 -1.264 0.590
C8 -2.996 0.706 -0.266
S9 -2.256 2.334 0.037
H10 0.486 -2.147 1.169
H11 2.064 -1.616 1.782
H12 1.897 -2.101 0.084
H13 3.012 0.076 -0.830
H14 3.272 0.811 0.760
H15 2.464 1.735 -0.503
H16 0.834 -0.183 -1.980
H17 -3.440 0.773 -1.258
H18 -3.761 0.483 0.471
H19 -1.736 2.033 1.233

SMILES: CP(C)/C=N\C(=O)CS

atom x y z
C1 1.474 2.137 0.050
C2 0.536 1.163 0.739
C3 -0.502 0.535 -0.155
N4 -0.688 0.789 -1.390
C5 -1.378 -0.508 0.494
C6 -0.807 -1.900 0.360
C7 -0.149 -2.360 -0.858
O8 0.618 -2.015 0.308
H9 2.192 2.538 0.762
H10 0.932 2.980 -0.381
H11 2.033 1.648 -0.747
H12 1.099 0.346 1.195
H13 0.005 1.659 1.557
H14 -0.024 1.491 -1.715
H15 -2.362 -0.489 0.026
H16 -1.498 -0.279 1.555
H17 -1.278 -2.651 0.985
H18 -0.050 -1.670 -1.686
H19 -0.154 -3.415 -1.095

SMILES: CCC(=N)C[C@H]1CO1

atom x y z
O1 -0.721 -2.557 -1.709
C2 -1.424 -1.581 -1.763
O3 -2.684 -1.551 -1.306
C4 -1.002 -0.261 -2.365
S5 -1.225 -0.374 -4.167
C6 0.429 0.096 -1.970
C7 0.557 0.312 -0.485
C8 0.203 1.541 0.076
C9 0.280 1.744 1.445
C10 0.714 0.711 2.270
C11 0.829 0.960 3.743
F12 -0.242 1.608 4.221
F13 1.896 1.719 4.035
F14 0.951 -0.172 4.442
C15 1.072 -0.515 1.728
C16 0.989 -0.712 0.354
H17 -2.883 -2.438 -0.980
H18 -1.699 0.512 -2.046
H19 -0.371 -1.392 -4.331
H20 1.088 -0.709 -2.293
H21 0.711 1.000 -2.511
H22 -0.130 2.346 -0.567
H23 0.003 2.698 1.873
H24 1.407 -1.314 2.374
H25 1.254 -1.670 -0.071

SMILES: O=C(O)[C@H](S)Cc1ccc(C(F)(F)F)cc1

atom x y z
C1 -0.806 0.843 -2.623
C2 -0.950 0.354 -1.383
C3 0.207 0.193 -0.526
C4 0.238 -0.273 0.738
C5 -0.996 -0.728 1.425
O6 -1.940 -1.213 0.887
Cl7 -1.022 -0.447 3.170
C8 1.555 -0.331 1.468
F9 1.686 -1.480 2.136
F10 1.706 0.664 2.346
F11 2.581 -0.251 0.615
H12 -1.656 0.974 -3.275
H13 0.167 1.115 -3.009
H14 -1.922 0.072 -1.012
H15 1.150 0.507 -0.954

SMILES: C=C/C=C(\C(=O)Cl)C(F)(F)F

atom x y z
C1 -1.251 -1.163 3.350
C2 -1.324 -0.141 2.714
C3 -1.381 1.104 1.943
C4 -0.029 1.768 1.868
C5 0.786 1.703 0.816
C6 0.465 0.939 -0.436
N7 0.300 -0.466 -0.170
C8 -0.767 -1.178 -0.637
C9 -0.819 -2.622 -0.210
O10 -1.618 -0.682 -1.354
O11 1.534 1.179 -1.336
C12 1.308 0.713 -2.602
C13 2.288 0.638 -3.496
H14 -1.199 -2.059 3.917
H15 -2.092 1.779 2.421
H16 -1.769 0.887 0.947
H17 0.289 2.313 2.747
H18 1.744 2.206 0.825
H19 -0.472 1.267 -0.889
H20 0.914 -0.896 0.499
H21 -0.719 -3.244 -1.096
H22 -1.795 -2.812 0.230
H23 -0.043 -2.882 0.506
H24 0.284 0.432 -2.819
H25 3.300 0.914 -3.246
H26 2.062 0.301 -4.495

SMILES: C#CC/C=C\[C@H](NC(C)=O)OC=C

atom x y z
C1 -0.404 4.129 1.251
C2 0.144 2.822 0.752
C3 0.071 1.674 1.544
C4 0.577 0.463 1.095
C5 1.171 0.360 -0.164
C6 1.691 -0.957 -0.664
C7 0.613 -1.830 -1.329
O8 1.297 -2.985 -1.787
C9 0.017 -1.111 -2.481
N10 -0.442 -0.577 -3.398
C11 -0.495 -2.174 -0.385
C12 -1.837 -1.978 -0.411
C13 -2.337 -2.514 0.818
C14 -1.260 -2.991 1.486
O15 -0.122 -2.793 0.767
C16 1.246 1.503 -0.955
C17 0.739 2.717 -0.501
H18 -1.470 4.048 1.462
H19 -0.263 4.918 0.516
H20 0.091 4.432 2.174
H21 -0.384 1.731 2.525
H22 0.513 -0.413 1.728
H23 2.479 -0.814 -1.401
H24 2.097 -1.555 0.151
H25 0.645 -3.615 -2.108
H26 -2.391 -1.499 -1.199
H27 -3.358 -2.540 1.155
H28 -1.135 -3.488 2.430
H29 1.699 1.445 -1.937
H30 0.808 3.593 -1.133

SMILES: Cc1ccc(C[C@](O)(C#N)c2ccco2)cc1